Bond lengths and angles (computed, isolated molecules, atoms numbered as in the SMILES, hydrogens last)

FC(F)n1cc(/N=N/c2cnn[nH]2)cn1

| bond | length (Å) |
| --- | --- |
| F1-C2 | 1.346 |
| C2-F3 | 1.346 |
| C2-N4 | 1.421 |
| N4:C5 | 1.351 |
| C5:C6 | 1.377 |
| C6-N7 | 1.394 |
| N7=N8 | 1.263 |
| N8-C9 | 1.388 |
| C9:C10 | 1.375 |
| C10:N11 | 1.357 |
| N11:N12 | 1.308 |
| N12:N13 | 1.336 |
| C6:C14 | 1.421 |
| C14:N15 | 1.318 |
| N15:N4 | 1.358 |
| N13:C9 | 1.353 |
| C2-H16 | 1.085 |
| C5-H17 | 1.075 |
| C10-H18 | 1.074 |
| N13-H19 | 1.005 |
| C14-H20 | 1.075 |

| angle | value (degrees) |
| --- | --- |
| F1-C2-F3 | 106.5 |
| F1-C2-N4 | 110.1 |
| F3-C2-N4 | 110.1 |
| C2-N4-C5 | 128.3 |
| C2-N4-N15 | 118.6 |
| C5-N4-N15 | 113.1 |
| N4-C5-C6 | 105.7 |
| C5-C6-N7 | 123.5 |
| C5-C6-C14 | 105.4 |
| N7-C6-C14 | 131.0 |
| C6-N7-N8 | 113.0 |
| N7-N8-C9 | 112.6 |
| N8-C9-C10 | 129.4 |
| N8-C9-N13 | 126.6 |

FC(F)n1ccc(CNc2cccc3ccccc23)c1

| bond | length (Å) |
| --- | --- |
| F1-C2 | 1.349 |
| C2-F3 | 1.354 |
| C2-N4 | 1.408 |
| N4:C5 | 1.379 |
| C5:C6 | 1.366 |
| C6:C7 | 1.430 |
| C7-C8 | 1.491 |
| C8-N9 | 1.453 |
| N9-C10 | 1.390 |
| C10:C11 | 1.380 |
| C11:C12 | 1.411 |
| C12:C13 | 1.367 |
| C13:C14 | 1.418 |
| C14:C15 | 1.416 |
| C15:C16 | 1.371 |
| C16:C17 | 1.409 |
| C17:C18 | 1.373 |
| C18:C19 | 1.416 |
| C7:C20 | 1.368 |
| C20:N4 | 1.378 |
| C19:C10 | 1.435 |
| C19:C14 | 1.419 |
| C2-H21 | 1.087 |
| C5-H22 | 1.075 |
| C6-H23 | 1.076 |
| C8-H24 | 1.097 |
| C8-H25 | 1.092 |
| N9-H26 | 1.007 |
| C11-H27 | 1.079 |
| C12-H28 | 1.081 |
| C13-H29 | 1.081 |
| C15-H30 | 1.082 |
| C16-H31 | 1.081 |
| C17-H32 | 1.081 |
| C18-H33 | 1.081 |
| C20-H34 | 1.077 |

| angle | value (degrees) |
| --- | --- |
| F1-C2-F3 | 106.1 |
| F1-C2-N4 | 110.3 |
| F3-C2-N4 | 111.3 |
| C2-N4-C5 | 125.8 |
| C2-N4-C20 | 124.7 |
| C5-N4-C20 | 109.3 |
| N4-C5-C6 | 107.7 |
| C5-C6-C7 | 107.8 |
| C6-C7-C8 | 126.8 |
| C6-C7-C20 | 107.0 |
| C8-C7-C20 | 126.1 |
| C7-C8-N9 | 110.0 |
| C8-N9-C10 | 119.4 |
| N9-C10-C11 | 122.0 |